Computed bond strengths of COC(=O)c1cc(OC(C)=O)no1 (isolated molecules, 298.15 K, ±2 kJ/mol)

bond: radicals formed | bond dissociation enthalpy (kJ/mol)
C-O: COC(=O)c1cc([O])no1 + acetyl radical, C[C]=O | 334.1
C-O: methyl radical, [CH3] + CC(=O)Oc1cc(C([O])=O)on1 | 378.5
C-C: COC(=O)c1cc(O[C]=O)no1 + methyl radical, [CH3] | 399.0
C-H: [CH2]C(=O)Oc1cc(C(=O)OC)on1 + hydrogen atom, [H] | 412.4
C-H: [CH2]OC(=O)c1cc(OC(C)=O)no1 + hydrogen atom, [H] | 417.9
C-O: methoxy radical, C[O] + CC(=O)Oc1cc([C]=O)on1 | 423.6
C-O: COC(=O)c1c[c]no1 + CC([O])=O | 430.7
C-C: CO[C]=O + CC(=O)Oc1c[c]on1 | 459.7
C-H: COC(=O)c1[c]c(OC(C)=O)no1 + hydrogen atom, [H] | 513.1